Computed electron affinities of radicals (isolated molecules, 298.15 K, ±0.5 kcal/mol)

radical: anion, electron affinity (kcal/mol)
C#CNCC1(C)CCCC1[N]N: C#CNCC1(C)CCCC1[N-]N, 17.6
C#C[N]CC1(C)CCCC1NN: C#C[N-]CC1(C)CCCC1NN, 46.3
[C]#CNCC1(C)CCCC1NN: [C-]#CNCC1(C)CCCC1NN, 53.4